Reaction enthalpies from bond strengths, calculated (gas phase, 298.15 K, bond dissociation enthalpies in kJ/mol, ±2 kJ/mol):

CC(=O)C1=NCCO1 + CCl -> CC1=NCCO1 + CC(=O)Cl; broken C-C in CC(=O)C1=NCCO1 405.6, C-Cl in CCl 349.7; formed C-C in CC1=NCCO1 458.6, C-Cl in CC(=O)Cl 352.4; ΔH 755.3 - 811.0 = -55.7 kJ/mol